Geometry (calculated, gas phase, Å, at the energy minimum)

CC(C)(C)[C@@H](Cc1ccccc1)c1ccccc1, C18H22

40
CC(C)(C)[C@@H](Cc1ccccc1)c1ccccc1 C18H22
C -2.476 1.575 1.085
C -1.161 1.066 1.675
C -0.483 2.234 2.396
C -1.471 -0.029 2.695
C -0.243 0.576 0.518
C 1.125 0.043 0.984
C 2.083 -0.101 -0.167
C 2.720 1.027 -0.687
C 3.577 0.926 -1.776
C 3.810 -0.313 -2.366
C 3.184 -1.443 -1.856
C 2.327 -1.336 -0.765
C -0.908 -0.414 -0.415
C -1.096 -1.754 -0.068
C -1.702 -2.645 -0.947
C -2.126 -2.215 -2.199
C -1.939 -0.887 -2.563
C -1.335 -0.001 -1.677
H -2.294 2.365 0.353
H -3.106 1.986 1.875
H -3.026 0.777 0.589
H -0.182 3.009 1.689
H -1.179 2.682 3.107
H 0.397 1.920 2.956
H -2.059 -0.832 2.253
H -0.562 -0.455 3.120
H -2.052 0.394 3.516
H -0.039 1.470 -0.081
H 1.005 -0.919 1.483
H 1.553 0.729 1.715
H 2.545 1.993 -0.229
H 4.064 1.811 -2.162
H 4.477 -0.395 -3.212
H 3.360 -2.410 -2.306
H 1.836 -2.219 -0.377
H -0.759 -2.117 0.894
H -1.836 -3.677 -0.655
H -2.590 -2.909 -2.885
H -2.254 -0.541 -3.537
H -1.185 1.030 -1.972

Rotational constants (GHz): 0.528, 0.358, 0.258

COC(=O)C1CCN(C(C)(C)C)CC1, C11H21NO2

35
COC(=O)C1CCN(C(C)(C)C)CC1 C11H21NO2
C 3.026 -3.975 2.053
O 2.399 -3.080 1.130
C 2.140 -1.858 1.631
O 2.413 -1.541 2.760
C 1.471 -0.978 0.606
C 1.295 0.442 1.115
C 0.556 1.285 0.087
N -0.754 0.714 -0.206
C -1.655 1.607 -0.974
C -1.882 2.888 -0.169
C -3.015 0.926 -1.132
C -1.111 1.971 -2.360
C -0.573 -0.609 -0.791
C 0.113 -1.545 0.193
H 2.405 -4.108 2.935
H 3.142 -4.912 1.520
H 3.994 -3.585 2.359
H 2.117 -0.974 -0.279
H 0.728 0.424 2.045
H 2.265 0.890 1.332
H 1.175 1.363 -0.823
H 0.433 2.289 0.484
H -2.686 3.465 -0.623
H -1.002 3.527 -0.145
H -2.164 2.641 0.854
H -3.356 0.538 -0.172
H -3.743 1.653 -1.491
H -2.993 0.111 -1.853
H -0.960 1.083 -2.974
H -1.819 2.617 -2.879
H -0.165 2.507 -2.288
H -1.541 -1.028 -1.050
H 0.028 -0.567 -1.715
H 0.236 -2.530 -0.259
H -0.517 -1.652 1.078

Rotational constants (GHz): 1.847, 0.302, 0.284

C#CCCN(C)/C=C/CCl, C8H12ClN

22
C#CCCN(C)/C=C/CCl C8H12ClN
C -0.870 -4.353 -0.611
C -0.723 -3.230 -0.199
C -0.495 -1.865 0.263
C 0.722 -1.238 -0.433
N 0.986 0.124 -0.018
C 1.460 0.307 1.335
C 0.163 1.097 -0.537
C -0.147 2.280 0.022
C -0.974 3.267 -0.706
Cl -2.605 3.471 0.058
H -1.016 -5.344 -0.964
H -1.377 -1.253 0.067
H -0.340 -1.869 1.343
H 1.607 -1.842 -0.231
H 0.562 -1.245 -1.511
H 2.130 -0.513 1.588
H 2.017 1.241 1.402
H 0.647 0.342 2.069
H -0.229 0.857 -1.520
H 0.187 2.544 1.015
H -1.160 2.959 -1.731
H -0.545 4.265 -0.702

Rotational constants (GHz): 1.806, 0.424, 0.369